Calculated bond dissociation enthalpies (isolated molecules, 298.15 K, ±2 kJ/mol)

**CS(=O)(=O)c1cc(CN)on1**

bond	radicals formed	bond dissociation enthalpy (kJ/mol)
C-H	CS(=O)(=O)c1[c]c(CN)on1 + hydrogen atom, [H]	515.9
C-H	[CH2]S(=O)(=O)c1cc(CN)on1 + hydrogen atom, [H]	442.1
C-C	CS(=O)(=O)c1c[c]on1 + [CH2]N	440.6
N-H	CS(=O)(=O)c1cc(C[NH])on1 + hydrogen atom, [H]	422.3
C-S	C[S](=O)=O + NCc1c[c]no1	341.9
C-H	CS(=O)(=O)c1cc([CH]N)on1 + hydrogen atom, [H]	335.8
C-S	methyl radical, [CH3] + NCc1cc([S](=O)=O)no1	312.8
C-N	[CH2]c1cc(S(C)(=O)=O)no1 + amino radical, [NH2]	307.7

**CC(=O)Oc1c[nH]c2ccccc12**

bond	radicals formed	bond dissociation enthalpy (kJ/mol)
C-H	CC(=O)Oc1[c][nH]c2ccccc12 + hydrogen atom, [H]	502.1
C-H	CC(=O)Oc1c[nH]c2ccc[c]c12 + hydrogen atom, [H]	475.9
C-H	CC(=O)Oc1c[nH]c2[c]cccc12 + hydrogen atom, [H]	475.4
C-H	CC(=O)Oc1c[nH]c2cc[c]cc12 + hydrogen atom, [H]	473.5
C-H	CC(=O)Oc1c[nH]c2c[c]ccc12 + hydrogen atom, [H]	472.6
C-O	CC([O])=O + [c]1c[nH]c2ccccc12	438.6
C-H	[CH2]C(=O)Oc1c[nH]c2ccccc12 + hydrogen atom, [H]	409.3
C-C	methyl radical, [CH3] + O=[C]Oc1c[nH]c2ccccc12	396.7
N-H	CC(=O)OC1=C[N]c2ccccc21 + hydrogen atom, [H]	370.9
C-O	acetyl radical, C[C]=O + [O]c1c[nH]c2ccccc12	280.6

**CNc1nc(C#N)c[nH]1**

bond	radicals formed	bond dissociation enthalpy (kJ/mol)
C-C	CNc1n[c]c[nH]1 + [C]#N	583.8
C-H	CNc1nc(C#N)[c][nH]1 + hydrogen atom, [H]	507.7
C-N	C[NH] + N#Cc1c[nH][c]n1	455.1
C-H	[CH2]Nc1nc(C#N)c[nH]1 + hydrogen atom, [H]	389.1
N-H	C[N]c1nc(C#N)c[nH]1 + hydrogen atom, [H]	354.2
N-H	CNC1=NC(C#N)=C[N]1 + hydrogen atom, [H]	332.8
C-N	methyl radical, [CH3] + N#Cc1c[nH]c([NH])n1	287.8

**COc1cnc(NC(C)=O)cn1**

bond	radicals formed	bond dissociation enthalpy (kJ/mol)
C-N	COc1cn[c]cn1 + CC([NH])=O	463.4
C-H	COc1cnc(NC(C)=O)[c]n1 + hydrogen atom, [H]	460.1
C-H	COc1[c]nc(NC(C)=O)cn1 + hydrogen atom, [H]	453.5
C-O	methoxy radical, C[O] + CC(=O)Nc1cn[c]cn1	435.4
N-H	COc1cnc([N]C(C)=O)cn1 + hydrogen atom, [H]	419.6
C-H	[CH2]Oc1cnc(NC(C)=O)cn1 + hydrogen atom, [H]	412.1
C-H	[CH2]C(=O)Nc1cnc(OC)cn1 + hydrogen atom, [H]	409.7
C-C	COc1cnc(N[C]=O)cn1 + methyl radical, [CH3]	372.4
C-N	COc1cnc([NH])cn1 + acetyl radical, C[C]=O	349.0
C-O	methyl radical, [CH3] + CC(=O)Nc1cnc([O])cn1	285.7

**COC(=O)c1cc([N+](=O)[O-])ccn1**

bond	radicals formed	bond dissociation enthalpy (kJ/mol)
C-H	COC(=O)c1[c]c([N+](=O)[O-])ccn1 + hydrogen atom, [H]	492.6
C-H	COC(=O)c1cc([N+](=O)[O-])[c]cn1 + hydrogen atom, [H]	487.9
C-H	COC(=O)c1cc([N+](=O)[O-])c[c]n1 + hydrogen atom, [H]	454.5
C-O	methoxy radical, C[O] + O=[C]c1cc([N+](=O)[O-])ccn1	424.5
C-C	CO[C]=O + O=[N+]([O-])c1c[c]ncc1	419.4
C-H	[CH2]OC(=O)c1cc([N+](=O)[O-])ccn1 + hydrogen atom, [H]	416.0
C-O	methyl radical, [CH3] + [O]C(=O)c1cc([N+](=O)[O-])ccn1	372.0
C-N	COC(=O)c1c[c]ccn1 + O=[N+][O-]	292.1

**COc1ccc(C=CCBr)cc1**

bond	radicals formed	bond dissociation enthalpy (kJ/mol)
C-C	COc1cc[c]cc1 + [CH]=CCBr	496.9
C-H	COc1[c]cc(C=CCBr)cc1 + hydrogen atom, [H]	471.4
C-H	COc1c[c]c(C=CCBr)cc1 + hydrogen atom, [H]	469.2
C-H	COc1ccc(C=[C]CBr)cc1 + hydrogen atom, [H]	449.1
C-H	COc1ccc([C]=CCBr)cc1 + hydrogen atom, [H]	437.1
C-O	methoxy radical, C[O] + BrCC=Cc1cc[c]cc1	428.4
C-C	[CH]=Cc1ccc(OC)cc1 + [CH2]Br	424.1
C-H	[CH2]Oc1ccc(C=CCBr)cc1 + hydrogen atom, [H]	408.9
C-H	COc1ccc(C=C[CH]Br)cc1 + hydrogen atom, [H]	340.8
C-O	methyl radical, [CH3] + [O]c1ccc(C=CCBr)cc1	259.7
C-Br	[CH2]C=Cc1ccc(OC)cc1 + bromine atom, [Br]	218.2

**CN(CCCO)[N+](=O)[O-]**

bond	radicals formed	bond dissociation enthalpy (kJ/mol)
O-H	CN(CCC[O])[N+](=O)[O-] + hydrogen atom, [H]	445.1
C-H	CN(C[CH]CO)[N+](=O)[O-] + hydrogen atom, [H]	418.8
C-O	[CH2]CCN(C)[N+](=O)[O-] + hydroxyl radical, [OH]	402.6
C-H	CN([CH]CCO)[N+](=O)[O-] + hydrogen atom, [H]	401.4
C-H	CN(CC[CH]O)[N+](=O)[O-] + hydrogen atom, [H]	398.2
C-H	[CH2]N(CCCO)[N+](=O)[O-] + hydrogen atom, [H]	392.2
C-C	[CH2]CN(C)[N+](=O)[O-] + [CH2]O	373.8
C-N	C[N][N+](=O)[O-] + [CH2]CCO	366.1
C-N	methyl radical, [CH3] + O=[N+]([O-])[N]CCCO	357.4
C-C	[CH2]N(C)[N+](=O)[O-] + [CH2]CO	353.8
N-N	C[N]CCCO + O=[N+][O-]	195.9

**CC(=O)NC1CCCC1CN**

bond	radicals formed	bond dissociation enthalpy (kJ/mol)
N-H	CC(=O)[N]C1CCCC1CN + hydrogen atom, [H]	447.4
N-H	CC(=O)NC1CCCC1C[NH] + hydrogen atom, [H]	420.0
C-H	[CH2]C(=O)NC1CCCC1CN + hydrogen atom, [H]	416.3
C-H	CC(=O)NC1[CH]CCC1CN + hydrogen atom, [H]	413.6
C-N	acetyl radical, C[C]=O + [NH]C1CCCC1CN	411.9
C-H	CC(=O)NC1CC[CH]C1CN + hydrogen atom, [H]	406.4
C-H	CC(=O)NC1CCC[C]1CN + hydrogen atom, [H]	405.0
C-N	CC([NH])=O + NCC1[CH]CCC1	404.2
C-H	CC(=O)NC1C[CH]CC1CN + hydrogen atom, [H]	403.3
C-H	CC(=O)NC1CCCC1[CH]N + hydrogen atom, [H]	383.9
C-H	CC(=O)N[C]1CCCC1CN + hydrogen atom, [H]	380.5
C-C	methyl radical, [CH3] + NCC1CCCC1N[C]=O	371.7
C-N	[CH2]C1CCCC1NC(C)=O + amino radical, [NH2]	370.1
C-C	CC(=O)NC1[CH]CCC1 + [CH2]N	343.9